A distorted molecule, calculated positions (Å), displacements from the relaxed shape (Å), forces (eV/Å, ±0.009) and work on the way back, half of force times distance (eV). Atoms in the order of the SMILES, hydrogens last

O=C1N[C@@H](Oc2ccccc2)[C@H]1CF:

O1: at (-2.060, 3.241, 1.454); moved by (0.000, 0.000, 0.000); force (-0.013, 0.031, 0.002); work (0.000)
C2: at (-1.571, 2.149, 1.387); moved by (0.000, 0.000, 0.000); force (0.013, -0.043, -0.002); work (0.000)
N3: at (-1.681, 1.124, 0.481); moved by (0.000, 0.000, 0.000); force (0.006, 0.009, 0.022); work (0.000)
C4: at (-0.716, 0.256, 1.138); moved by (0.000, 0.000, 0.000); force (-0.002, -0.001, 0.031); work (0.000)
O5: at (0.494, 0.100, 0.454); moved by (0.000, 0.000, 0.000); force (-0.018, 0.005, 0.011); work (0.000)
C6: at (0.479, -0.697, -0.660); moved by (0.000, 0.000, 0.000); force (0.032, -0.003, -0.032); work (0.000)
C7: at (1.697, -0.818, -1.328); moved by (0.000, 0.000, 0.000); force (-0.045, 0.002, 0.025); work (0.000)
C8: at (1.779, -1.594, -2.472); moved by (0.000, 0.000, 0.000); force (0.023, 0.006, -0.011); work (0.000)
C9: at (0.654, -2.255, -2.962); moved by (0.000, 0.000, 0.000); force (-0.051, 0.004, 0.030); work (0.000)
C10: at (-0.552, -2.133, -2.288); moved by (0.000, 0.000, 0.000); force (0.023, -0.006, -0.024); work (0.000)
C11: at (-0.651, -1.353, -1.136); moved by (0.000, 0.000, 0.000); force (-0.019, -0.017, 0.003); work (0.000)
C12: at (-0.605, 1.320, 2.256); moved by (0.000, 0.000, 0.000); force (0.000, -0.098, -0.077); work (0.000)
C13: at (0.733, 1.949, 2.524); moved by (0.000, 0.000, 0.000); force (0.748, -5.315, -2.998); work (0.000)
F14: at (1.477, 1.119, 3.350); moved by (0.000, 0.000, 0.000); force (0.065, -0.088, 0.052); work (0.000)
H15: at (-2.159, 1.061, -0.402); moved by (0.000, 0.000, 0.000); force (-0.008, 0.001, -0.022); work (0.000)
H16: at (-1.113, -0.716, 1.432); moved by (0.000, 0.000, 0.000); force (0.005, 0.018, -0.012); work (0.000)
H17: at (2.558, -0.299, -0.934); moved by (0.000, 0.000, 0.000); force (0.018, 0.008, 0.004); work (0.000)
H18: at (2.725, -1.681, -2.986); moved by (0.000, 0.000, 0.000); force (-0.001, -0.002, 0.003); work (0.000)
H19: at (0.720, -2.856, -3.856); moved by (0.000, 0.000, 0.000); force (0.005, -0.013, -0.008); work (0.000)
H20: at (-1.432, -2.643, -2.654); moved by (0.000, 0.000, 0.000); force (0.010, 0.006, 0.006); work (0.000)
H21: at (-1.602, -1.281, -0.628); moved by (0.000, 0.000, 0.000); force (0.006, 0.005, -0.006); work (0.000)
H22: at (-1.067, 1.005, 3.190); moved by (0.000, 0.000, 0.000); force (0.004, 0.006, -0.003); work (0.000)
H23: at (1.297, 2.101, 1.606); moved by (0.000, 0.000, 0.000); force (-0.012, -0.084, -0.046); work (0.000)
H24: at (0.610, 2.787, 2.973); moved by (0.017, -0.114, -0.062); force (-0.792, 5.567, 3.056); work (0.419)

Sum of the work: 0.419 eV. Energy above the relaxed shape: 0.367 eV